Computed geometry and vibrations (gas phase, Å, at the energy minimum):

CC(=O)NCCc1cccc(N)c1, C10H14N2O

27
C10H14N2O
C -2.2760 -0.3503 0.0195
C -0.2219 -2.9360 1.8772
H 0.5185 -3.5355 1.3540
N 3.2889 0.4888 -0.2113
C 0.6247 3.0351 -0.4335
C 1.8780 2.4625 -0.2598
N -1.4572 -1.0403 0.9943
C 2.0474 1.0892 -0.4387
H 3.4240 -0.3750 -0.7100
H 2.7264 3.0773 0.0118
C -1.1846 -2.3657 0.8645
H -2.1874 0.5214 -1.9350
H -1.4437 2.7101 -0.9170
H 0.5071 4.1021 -0.3034
H -0.8593 -0.4921 1.5854
C -0.4723 2.2541 -0.7773
C 0.9411 0.3100 -0.7855
C -1.5053 0.0076 -1.2556
H -1.1898 -0.9179 -1.7368
H 0.2773 -2.1721 2.4694
H 1.0661 -0.7576 -0.9283
H -3.1117 -1.0008 -0.2278
C -0.3179 0.8787 -0.9568
O -1.7085 -3.0580 0.0076
H -0.7745 -3.5963 2.5426
H 4.0732 1.1068 -0.3381
H -2.6626 0.5538 0.4883

Vibrational wavenumbers, cm⁻¹: 21, 31, 36, 53, 100, 120, 223, 245, 280, 288, 320, 399, 428, 451, 457, 476, 524, 542, 606, 625, 645, 669, 711, 740, 792, 836, 886, 889, 919, 931, 983, 1000, 1014, 1014, 1055, 1063, 1097, 1134, 1137, 1184, 1197, 1215, 1270, 1304, 1320, 1343, 1349, 1370, 1400, 1408, 1477, 1479, 1491, 1495, 1504, 1534, 1557, 1641, 1655, 1669, 1744, 3050, 3056, 3066, 3106, 3129, 3138, 3150, 3155, 3171, 3178, 3198, 3564, 3652, 3666
Zero-point energy: 602 kJ/mol
Entropy at 298.15 K (vibrations below 60 cm^-1 counted as 60): 480.4 J/(mol K)
Rotational constants (GHz): 1.267, 0.503, 0.402

CC(=O)Nc1nncc(CO)n1, C6H8N4O2

20
C6H8N4O2
H 0.3444 0.6530 3.0269
C -1.2385 0.3307 1.3823
C 2.2803 -0.4324 -1.7500
H 0.8939 0.1580 -3.2659
O 3.4900 -0.4406 -1.7022
H -2.1417 1.5819 2.8312
H -2.2006 -0.1367 3.2110
H 0.8223 -1.5344 -2.8632
N -0.6531 -0.2427 -1.1913
H 2.2258 -0.9156 -3.7843
N 0.0274 0.2305 1.0482
N -1.9378 -0.1407 -0.8374
O -0.4146 0.7896 3.6066
H -3.2892 0.2112 0.6550
C 0.2643 -0.0583 -0.2500
C 1.5059 -0.7011 -3.0023
C -1.5591 0.6555 2.8137
C -2.2381 0.1388 0.4151
N 1.5985 -0.1547 -0.5606
H 2.2198 0.0079 0.2172

Vibrational wavenumbers, cm⁻¹: 37, 50, 74, 128, 157, 202, 215, 220, 332, 346, 393, 432, 450, 557, 562, 617, 641, 689, 692, 802, 809, 863, 894, 1001, 1031, 1032, 1063, 1066, 1102, 1129, 1203, 1271, 1276, 1308, 1336, 1365, 1419, 1433, 1459, 1472, 1482, 1506, 1548, 1603, 1610, 1775, 3016, 3044, 3072, 3149, 3180, 3202, 3599, 3746
Zero-point energy: 399 kJ/mol
Entropy at 298.15 K (vibrations below 60 cm^-1 counted as 60): 443.2 J/(mol K)
Rotational constants (GHz): 1.915, 0.546, 0.427

O=C(Nc1cnccc1C(=O)Nc1ccccc1)c1ccccc1, C19H15N3O2

39
C19H15N3O2
H 1.9252 -3.7772 3.5362
H 1.9016 4.6375 4.3020
C 0.0963 4.8367 3.1511
C -0.8082 4.1756 2.3306
C 1.0473 -3.5884 0.4119
H -0.0450 5.8802 3.3912
C -1.0601 -0.1742 -3.0031
N 0.6918 0.7730 2.2907
C -1.6818 0.5005 -4.0478
C 0.0857 -2.2833 -2.1288
C -0.6459 2.8310 2.0110
H -0.5862 -0.9474 -0.7135
N 1.5427 -4.0945 1.5378
H -1.6592 4.7072 1.9286
C 1.5404 -3.3283 2.6307
C 0.5640 -1.4733 1.4571
H 2.2133 2.2607 3.7510
H -0.9231 0.3440 -2.0631
H -1.3491 2.3257 1.3724
C -0.6068 -1.4817 -3.1882
C 0.5238 -2.2866 0.3111
C 0.0705 -0.0612 1.4169
C -1.8589 -0.1240 -5.2770
O 0.6999 -3.2990 -2.3988
H -2.3450 0.4029 -6.0858
H 1.0548 -4.2216 -0.4592
H 1.4831 0.3888 2.7770
H -0.4076 -3.1064 -4.5529
O -0.8138 0.3033 0.6480
C 1.1868 4.1404 3.6623
C -0.7768 -2.0992 -4.4274
C 1.3631 2.8010 3.3528
C 0.4491 2.1405 2.5288
H -2.0233 1.5151 -3.9002
N -0.0374 -1.7836 -0.8588
C 1.0690 -2.0274 2.6330
H -1.5396 -1.9139 -6.4200
H 1.0646 -1.4667 3.5578
C -1.4050 -1.4259 -5.4654

Vibrational wavenumbers, cm⁻¹: 18, 22, 31, 39, 57, 63, 84, 101, 141, 172, 200, 206, 235, 251, 289, 319, 370, 388, 408, 412, 417, 435, 470, 495, 514, 552, 582, 602, 620, 624, 626, 682, 689, 702, 703, 713, 719, 737, 767, 801, 813, 826, 845, 847, 864, 871, 900, 919, 923, 951, 957, 985, 986, 998, 1006, 1014, 1016, 1017, 1049, 1050, 1087, 1106, 1107, 1124, 1135, 1175, 1175, 1202, 1203, 1210, 1241, 1262, 1266, 1296, 1301, 1330, 1342, 1348, 1359, 1364, 1452, 1471, 1481, 1497, 1533, 1535, 1555, 1581, 1615, 1630, 1635, 1648, 1652, 1654, 1716, 1741, 3166, 3176, 3178, 3187, 3189, 3194, 3198, 3199, 3207, 3212, 3216, 3250, 3258, 3527, 3632
Zero-point energy: 801 kJ/mol
Entropy at 298.15 K (vibrations below 60 cm^-1 counted as 60): 605.5 J/(mol K)
Rotational constants (GHz): 0.306, 0.144, 0.100

C[C@H]1CCC[C@H]1C(=O)O, C7H12O2

21
C7H12O2
H 1.2987 1.7919 1.1542
C -0.0206 -0.6874 -0.7074
H 0.9472 -2.3403 0.3410
C -1.3096 -1.1081 -0.0582
H -0.0883 -0.9152 -1.7698
C -0.9611 1.7366 -0.7377
H -1.3439 1.6229 -1.7513
H 1.0374 1.0936 -1.1578
H -0.0944 0.8339 1.6444
C 1.6163 -0.3887 1.1132
C 0.7507 0.8714 0.9556
H 2.6748 -0.1485 1.0230
H -1.7758 1.5225 -0.0446
O -1.4507 -1.3973 1.1034
H 1.4683 -0.8446 2.0890
H -0.6732 2.7780 -0.5970
H 1.9852 -1.4452 -0.7587
C 0.2235 0.8231 -0.4782
H -3.1252 -1.3492 -0.4117
O -2.3453 -1.1051 -0.9263
C 1.1862 -1.3444 -0.0250

Vibrational wavenumbers, cm⁻¹: 19, 61, 142, 173, 246, 257, 315, 385, 445, 546, 600, 632, 733, 755, 771, 817, 883, 907, 917, 950, 998, 1017, 1070, 1080, 1130, 1160, 1175, 1193, 1232, 1254, 1281, 1306, 1314, 1332, 1339, 1347, 1385, 1421, 1439, 1487, 1496, 1501, 1510, 1517, 1805, 3022, 3034, 3053, 3059, 3071, 3096, 3099, 3108, 3112, 3117, 3129, 3763
Zero-point energy: 485 kJ/mol
Entropy at 298.15 K (vibrations below 60 cm^-1 counted as 60): 391.7 J/(mol K)
Rotational constants (GHz): 2.218, 1.571, 1.193

CC(=O)Nc1ccccc1CCO, C10H13NO2

26
C10H13NO2
N -0.1701 -1.0462 -0.4713
C 2.9790 0.2261 1.0171
H -1.2886 -2.9226 -2.6434
C 0.4549 1.1678 0.2601
C -2.0612 1.4375 0.7259
O 1.1569 -2.6194 -1.4669
C -0.8688 1.7429 -0.1796
C 2.0650 -0.6410 0.4346
H -2.8359 2.1923 0.5845
H 3.9538 -0.1449 1.3001
H 3.3533 2.2327 1.6941
H -3.2972 0.2247 -0.1768
H -2.1040 -2.5175 -1.1185
H -1.1026 -3.9777 -1.2500
C 2.6447 1.5555 1.2394
H 2.3199 -1.6717 0.2534
H -1.1111 1.4124 -1.1933
H -0.7580 2.8276 -0.2216
H -1.1295 -0.8152 -0.2542
C 0.8005 -0.1794 0.0659
H 1.1311 3.0526 1.0035
O -2.6182 0.1378 0.4936
H -1.7562 1.4568 1.7704
C -1.2035 -2.9405 -1.5588
C 0.0550 -2.2026 -1.1642
C 1.3908 2.0120 0.8560

Vibrational wavenumbers, cm⁻¹: 29, 36, 59, 84, 120, 136, 169, 244, 251, 259, 322, 348, 408, 440, 488, 536, 555, 583, 604, 663, 731, 745, 768, 779, 860, 870, 883, 956, 970, 983, 998, 1022, 1025, 1059, 1070, 1087, 1131, 1178, 1180, 1213, 1249, 1268, 1297, 1336, 1346, 1376, 1393, 1405, 1411, 1475, 1481, 1489, 1498, 1510, 1526, 1589, 1640, 1661, 1758, 3030, 3047, 3056, 3084, 3113, 3139, 3149, 3170, 3189, 3206, 3246, 3526, 3858
Zero-point energy: 570 kJ/mol
Entropy at 298.15 K (vibrations below 60 cm^-1 counted as 60): 475.5 J/(mol K)
Rotational constants (GHz): 0.925, 0.728, 0.431